Electron affinities of radicals, computed (isolated molecules, 298.15 K, ±2 kJ/mol)

radical,anion,electron affinity (kJ/mol)
[CH2]C(=O)NC(N)C(=O)OCC(C)C,[CH2-]C(=O)NC(N)C(=O)OCC(C)C,187
CC(=O)[N]C(N)C(=O)OCC(C)C,CC(=O)[N-]C(N)C(=O)OCC(C)C,301
CC(=O)N[C](N)C(=O)OCC(C)C,CC(=O)N[C-](N)C(=O)OCC(C)C,155
CC(=O)NC([NH])C(=O)OCC(C)C,CC(=O)NC([NH-])C(=O)OCC(C)C,179
[CH2]C(=O)NC(N)C(=O)OCC(N)=O,[CH2-]C(=O)NC(N)C(=O)OCC(N)=O,230
CC(=O)[N]C(N)C(=O)OCC(N)=O,CC(=O)[N-]C(N)C(=O)OCC(N)=O,358
CC(=O)N[C](N)C(=O)OCC(N)=O,CC(=O)N[C-](N)C(=O)OCC(N)=O,183
CC(=O)NC([NH])C(=O)OCC(N)=O,CC(=O)NC([NH-])C(=O)OCC(N)=O,215
CC(=O)NC(N)C(=O)O[CH]C(N)=O,CC(=O)NC(N)C(=O)O[CH-]C(N)=O,218
CC(=O)NC(N)C(=O)OCC([NH])=O,CC(=O)NC(N)C(=O)OCC([NH-])=O,363
[CH2]C(=O)NC(N)C(=O)OCC1CC1,[CH2-]C(=O)NC(N)C(=O)OCC1CC1,178
CC(=O)[N]C(N)C(=O)OCC1CC1,CC(=O)[N-]C(N)C(=O)OCC1CC1,304
CC(=O)N[C](N)C(=O)OCC1CC1,CC(=O)N[C-](N)C(=O)OCC1CC1,150
CC(=O)NC([NH])C(=O)OCC1CC1,CC(=O)NC([NH-])C(=O)OCC1CC1,173
[CH2]C(=O)NC(N)C(=O)OCC=O,[CH2-]C(=O)NC(N)C(=O)OCC=O,207
CC(=O)[N]C(N)C(=O)OCC=O,CC(=O)[N-]C(N)C(=O)OCC=O,330
CC(=O)N[C](N)C(=O)OCC=O,CC(=O)N[C-](N)C(=O)OCC=O,138
CC(=O)NC([NH])C(=O)OCC=O,CC(=O)NC([NH-])C(=O)OCC=O,197
CC(=O)NC(N)C(=O)O[CH]C=O,CC(=O)NC(N)C(=O)O[CH-]C=O,223
[CH2]C(=O)NC(N)C(=O)OCCc1ccccc1,[CH2-]C(=O)NC(N)C(=O)OCCc1ccccc1,197
CC(=O)[N]C(N)C(=O)OCCc1ccccc1,CC(=O)[N-]C(N)C(=O)OCCc1ccccc1,306
CC(=O)N[C](N)C(=O)OCCc1ccccc1,CC(=O)N[C-](N)C(=O)OCCc1ccccc1,131
CC(=O)NC([NH])C(=O)OCCc1ccccc1,CC(=O)NC([NH-])C(=O)OCCc1ccccc1,180
[CH2]C(=O)NC(N)C(=O)OCF,[CH2-]C(=O)NC(N)C(=O)OCF,187
CC(=O)[N]C(N)C(=O)OCF,CC(=O)[N-]C(N)C(=O)OCF,321
CC(=O)N[C](N)C(=O)OCF,CC(=O)N[C-](N)C(=O)OCF,147
CC(=O)NC([NH])C(=O)OCF,CC(=O)NC([NH-])C(=O)OCF,196